**Acidities (calculated, gas phase, 298.15 K, ±2 kJ/mol)**

C=C(C)CC(=O)C(=O)O

| ion formed | atom | deprotonation enthalpy (kJ/mol) |
| --- | --- | --- |
| C=C(C)[CH-]C(=O)C(=O)O | C | 1381.4 |
| C=C(C)CC(=O)C(=O)[O-] | O | 1396.2 |

CC#CCC(=O)C(=O)O

| ion formed | atom | deprotonation enthalpy (kJ/mol) |
| --- | --- | --- |
| CC#C[CH-]C(=O)C(=O)O | C | 1377.8 |
| CC#CCC(=O)C(=O)[O-] | O | 1393.7 |